# Computed enthalpies of isomers (isolated molecules, 298.15 K)

## C5H11ClO2Si (±0.4 kcal/mol)

isomer	relative enthalpy (kcal/mol)
CC(=O)CCO[SiH2]CCl	0.0
O=C(O)CCC[C@H]([SiH3])Cl	11.3

## C14H12N2O (±0.3 kcal/mol)

isomer	relative enthalpy (kcal/mol)
C/N=C(\Cc1ccco1)c1ccc(C#N)cc1	0.0
C/N=C(/Cc1ccco1)c1ccc(C#N)cc1	1.1

## C10H6F6N6O (±0.3 kcal/mol)

isomer	relative enthalpy (kcal/mol)
O/N=C\c1[nH]c(C(F)F)nc1Cc1nnc(F)c(C(F)(F)F)n1	0.0
O/N=C/c1[nH]c(C(F)F)nc1Cc1nnc(F)c(C(F)(F)F)n1	0.9

## C7H15N3O2 (±0.5 kcal/mol)

isomer	relative enthalpy (kcal/mol)
CC(C)[C@H](N)C(=O)NCC(N)=O	0.0
CC(=O)NCC(N)CNC(C)=O	5.2
CC(=O)NCC(=O)NCN(C)C	16.7
CC(=O)CNC(=O)NCN(C)C	22.9
CO/C(CCN)=N/CNC(C)=O	31.1
CN(C)[C@H]1CN(C(N)=O)CCO1	31.4
CN(C)N1CCO[C@H](C(N)=O)C1	56.9
CC(=O)ON1CCN(CN)CC1	65.4
N[C@H]1OC[C@H](NO)[C@@H]2NCC[C@@H]21	72.0
CN(C/C=N/O)[C@H]1CNCOC1	93.3
C[C@H]1CCC[C@@H](NO)N1/C=N/O	98.8
CN(C)N1CCC([N+](=O)[O-])CC1	118.5

## C9H12FNS3 (±0.2 kcal/mol)

isomer	relative enthalpy (kcal/mol)
Cn1cc(S[C@H](F)[C@@H]2C[C@H]2S)cc1S	0.0
Cn1cc(S[C@H](F)[C@H]2C[C@@H]2S)cc1S	1.5
Cn1cc(S[C@H](F)[C@@H]2C[C@@H]2S)cc1S	1.9
Cn1cc(S[C@H](F)[C@H]2C[C@H]2S)cc1S	2.0

## C13H16O (±0.6 kcal/mol)

isomer	relative enthalpy (kcal/mol)
CC(C)CC(=O)/C=C/c1ccccc1	0.0
C=C[C@H](C)O/C=C\c1ccc(C)cc1	22.3
C=CCC[C@H](C=C)Oc1ccccc1	28.5
C/C(=C\Oc1ccccc1)C1CCC1	29.9

## C6H9NS (±0.18 kcal/mol)

isomer	relative enthalpy (kcal/mol)
CS/C(C)=C\CC#N	0.0
CS/C(C)=C/CC#N	2.1

## C11H20 (±0.2 kcal/mol)

isomer	relative enthalpy (kcal/mol)
C/C(=C\C(C)(C)C)C1CCC1	0.0
C/C(=C/C(C)(C)C)C1CCC1	0.8